Geometry (computed, gas phase, Å, at the energy minimum)

30
C9H20S
C 1.095 -0.091 0.918
H -0.755 0.618 -2.733
H 3.057 0.270 0.053
H -0.107 1.601 1.580
H 0.872 0.621 -1.079
H 1.009 -1.110 -0.967
H -0.525 -1.125 -2.826
H -1.610 -1.897 0.670
C 2.594 -0.380 0.798
H 1.438 1.426 2.415
H 1.403 2.054 0.769
H 0.552 -2.092 1.586
H -0.846 -2.584 -0.764
H 1.057 -0.994 2.870
C -1.516 -1.801 -0.407
H 3.094 -0.208 1.752
C 0.518 -0.243 -0.508
H -2.161 3.101 -0.241
H -0.538 2.513 -0.616
C 0.939 1.335 1.448
C -1.600 2.330 -0.765
H -1.844 2.377 -1.823
C 0.498 -1.060 1.935
H -2.158 -0.459 -2.650
H -2.499 -1.963 -0.848
H -0.541 -0.817 2.152
C -0.978 -0.433 -0.835
C -1.117 -0.337 -2.355
H 2.772 -1.415 0.502
S -2.104 0.764 -0.033
SMILES: CSC(C)(C)CC(C)(C)C

31
C13H11ClN2O3S
C 1.967 -2.721 -1.196
C -3.160 -0.413 -1.411
C 0.878 0.287 -0.118
H -3.370 -0.217 -2.454
H 1.987 -1.218 -2.667
C -1.182 2.431 2.238
H -4.653 -1.499 0.915
H 3.494 -1.053 0.592
H 1.581 -3.063 -0.245
H -3.553 1.461 0.257
Cl 1.280 1.738 2.828
O 3.059 0.660 -1.479
S 2.551 0.941 -0.168
C 3.506 -0.028 0.954
C -2.557 1.555 0.670
C -1.511 0.776 0.116
C 1.597 -1.552 -1.716
C -0.766 -0.937 -1.408
C -0.090 1.738 1.776
C -0.182 0.947 0.594
N -2.405 2.394 1.665
H -1.084 3.033 3.130
C 0.580 -0.696 -1.048
H 3.101 0.054 1.955
H -0.971 -1.706 -2.141
O -3.827 -1.157 0.564
O 2.493 2.301 0.267
H 2.664 -3.362 -1.715
C -1.787 -0.183 -0.896
N -4.154 -0.890 -0.764
H 4.514 0.381 0.906
SMILES: C=Cc1cc(/C=N\O)c2cncc(Cl)c2c1S(C)(=O)=O

20
C6H12OSi
C 2.016 -0.261 -0.584
H 1.517 1.233 1.594
H 1.389 -1.758 0.910
Si -2.625 -0.419 -1.419
H 2.193 -0.076 2.555
C -1.572 1.009 -0.858
C -0.279 0.917 -0.505
C 0.509 -0.328 -0.513
H -2.026 1.992 -0.802
H -2.717 -1.454 -0.368
H 0.048 -1.167 -1.019
H 2.526 -0.997 -1.186
C 1.370 0.192 1.894
H -3.981 0.074 -1.723
H -0.556 0.208 2.084
O 0.191 0.051 2.669
H 2.452 0.728 -0.601
H -2.066 -1.056 -2.630
C 1.364 -0.700 0.687
H 0.246 1.812 -0.185
SMILES: OC[C@@H]1C[C@@H]1/C=C\[SiH3]

20
C6H12OSi
H 0.954 -1.616 0.633
H -2.734 0.882 -3.221
H 0.525 -0.360 2.717
C 0.345 -0.727 0.528
H -0.853 0.524 1.905
C 2.532 0.545 1.062
C 1.059 0.583 0.788
H -4.240 0.120 -1.540
Si -2.891 -0.077 -2.108
C -0.723 -0.814 -0.492
C 0.112 0.049 1.806
H 2.957 -0.215 -0.668
H -0.797 -1.769 -1.004
H -1.509 1.115 -0.305
H 2.755 -0.309 1.711
O 3.305 0.496 -0.124
H -2.779 -1.453 -2.632
H 0.719 1.416 0.185
H 2.848 1.448 1.583
C -1.585 0.161 -0.822
SMILES: OC[C@@H]1C[C@H]1/C=C/[SiH3]

25
C8H11BFNO3
C -0.056 3.196 -0.317
C -0.505 1.588 -2.055
C -0.258 0.547 -1.155
H -0.784 1.361 -3.076
H 0.298 0.031 0.848
H -0.593 3.704 -2.335
C 0.195 2.162 0.574
C 0.097 0.834 0.155
H 0.017 4.223 0.013
N -0.458 -0.777 -1.604
H 1.868 -2.786 0.202
H 1.455 1.905 2.296
H 0.158 -5.063 1.969
H 0.719 3.518 2.150
C -0.665 -2.573 -0.132
O -0.450 -4.514 1.471
H -1.334 -1.976 0.494
C 0.562 2.452 1.996
H -0.116 -0.894 -2.549
H -1.291 -3.108 -0.850
F -0.462 2.050 2.850
O 0.252 -1.718 -0.822
C -0.401 2.903 -1.635
B 0.197 -3.570 0.741
O 1.554 -3.494 0.771
SMILES: OB(O)CONc1cccc(CF)c1

13
C3H6Cl2O2
C -0.361 -0.076 -0.064
H 2.093 -0.896 0.658
H 2.477 0.739 1.254
H -0.449 0.906 -1.942
H 1.206 -0.221 2.049
O 0.760 0.635 0.215
C -1.119 0.732 -1.106
O -0.034 -1.344 -0.478
Cl -1.429 -0.205 1.436
Cl -2.527 -0.157 -1.713
H -0.849 -1.791 -0.734
H -1.458 1.668 -0.678
C 1.690 0.010 1.102
SMILES: CO[C@@](O)(Cl)CCl